## Tautomeric equilibria (calculated, gas phase, 298.15 K, ±0.014 eV)

tautomer A,tautomer B,ΔH (A to B) (eV),ΔG (A to B) (eV)
N=c1cc(Br)o[nH]1,Nc1cc(Br)on1,-0.843,-0.847
N=c1cc(CO)o[nH]1,Nc1cc(CO)on1,-0.837,-0.848
N=C1CC(Cl)=NO1,Nc1cc(Cl)no1,-0.400,-0.398
N=c1cc(Cl)[nH]o1,Nc1cc(Cl)no1,-0.833,-0.842
N=c1cc(F)o[nH]1,Nc1cc(F)on1,-0.798,-0.802